# Torsional profiles of CC(=O)/C=C/c1ccc(C#N)cc1 (calculated, gas phase, the rest relaxed at each angle, atoms numbered as in the SMILES, hydrogens last, machine-learned potential, ±0.4 kJ/mol)

C1-C2-C4-C5 angle (degrees): torsional energy (kJ/mol)
0: 0.0
60: 16.1
120: 15.8
180: 0.5
240: 15.8
300: 16.1